Tautomeric equilibria (calculated, isolated molecules, 298.15 K, ±0.6 kcal/mol):

| tautomer A | tautomer B | ΔH (A to B) (kcal/mol) | ΔG (A to B) (kcal/mol) |
| --- | --- | --- | --- |
| CC1=C(O)NC(=O)C1=C1C=CNC=C1 | CC1C(=O)NC(=O)C1c1ccncc1 | -30.5 | -29.8 |
| CC1=C(C2C=CNC=C2)C(=O)N=C1O | CC1C(=O)NC(=O)C1c1ccncc1 | -45.3 | -44.7 |
| CC1C(O)=NC(=O)C1c1ccncc1 | CC1C(=O)NC(=O)C1c1ccncc1 | -16.2 | -16.3 |
| CC1C(=O)N=C(O)C1=C1C=CNC=C1 | CC1C(=O)NC(=O)C1c1ccncc1 | -26.0 | -26.1 |
| O=C(C=CO)Nc1cccc(Br)c1 | O=CCC(=O)Nc1cccc(Br)c1 | 1.8 | 0.8 |
| O=CC=C(O)Nc1cccc(Br)c1 | O=CCC(=O)Nc1cccc(Br)c1 | -4.4 | -5.5 |
| O=CCC(O)=Nc1cccc(Br)c1 | O=CCC(=O)Nc1cccc(Br)c1 | -12.9 | -13.0 |
| OC=CC(O)=Nc1cccc(Br)c1 | O=CCC(=O)Nc1cccc(Br)c1 | -9.3 | -10.3 |
| CC(C)C=C(O)N(C)CCC(=O)O | CC(C)CC(=O)N(C)CCC(=O)O | -21.0 | -21.6 |
| CC(C)CC(=O)N(C)CC=C(O)O | CC(C)CC(=O)N(C)CCC(=O)O | -24.5 | -24.3 |
| CC(C)C=C(O)N(C)CC=C(O)O | CC(C)CC(=O)N(C)CCC(=O)O | -45.2 | -45.4 |
| COC(O)=c1ncc(=C(C)C)cn1 | COC(=O)c1ncc(C(C)C)cn1 | -31.2 | -30.8 |
| OC(=CC=Cc1ccccc1)CBr | O=C(C=CCc1ccccc1)CBr | -2.3 | -2.5 |
| OC(C=CCc1ccccc1)=CBr | O=C(C=CCc1ccccc1)CBr | -5.9 | -6.1 |
| OC(=CBr)CC=Cc1ccccc1 | O=C(C=CCc1ccccc1)CBr | -6.8 | -6.9 |
| O=C(CBr)CC=Cc1ccccc1 | O=C(C=CCc1ccccc1)CBr | 0.1 | 0.3 |
| COC(O)=NCCc1ccccc1 | COC(=O)NCCc1ccccc1 | -19.4 | -19.9 |